Bond lengths and angles of Cc1onc([C@H](N)CO)c1[C@H](C)C/C=N\c1cnncn1, computed (gas phase, atoms numbered as in the SMILES, hydrogens last)

{"bond": "C1-C2", "length_angstrom": 1.484}
{"bond": "C2:O3", "length_angstrom": 1.350}
{"bond": "O3:N4", "length_angstrom": 1.388}
{"bond": "N4:C5", "length_angstrom": 1.307}
{"bond": "C5-C6", "length_angstrom": 1.503}
{"bond": "C6-N7", "length_angstrom": 1.461}
{"bond": "C6-C8", "length_angstrom": 1.528}
{"bond": "C8-O9", "length_angstrom": 1.413}
{"bond": "C5:C10", "length_angstrom": 1.428}
{"bond": "C10-C11", "length_angstrom": 1.502}
{"bond": "C11-C12", "length_angstrom": 1.528}
{"bond": "C11-C13", "length_angstrom": 1.541}
{"bond": "C13-C14", "length_angstrom": 1.498}
{"bond": "C14=N15", "length_angstrom": 1.274}
{"bond": "N15-C16", "length_angstrom": 1.387}
{"bond": "C16:C17", "length_angstrom": 1.409}
{"bond": "C17:N18", "length_angstrom": 1.317}
{"bond": "N18:N19", "length_angstrom": 1.343}
{"bond": "N19:C20", "length_angstrom": 1.322}
{"bond": "C20:N21", "length_angstrom": 1.343}
{"bond": "C10:C2", "length_angstrom": 1.361}
{"bond": "N21:C16", "length_angstrom": 1.324}

{"angle": "C1-C2-O3", "value_degrees": 115.0}
{"angle": "C1-C2-C10", "value_degrees": 134.8}
{"angle": "O3-C2-C10", "value_degrees": 110.2}
{"angle": "C2-O3-N4", "value_degrees": 108.8}
{"angle": "O3-N4-C5", "value_degrees": 106.0}
{"angle": "N4-C5-C6", "value_degrees": 120.9}
{"angle": "N4-C5-C10", "value_degrees": 111.9}
{"angle": "C6-C5-C10", "value_degrees": 127.2}
{"angle": "C5-C6-N7", "value_degrees": 107.3}
{"angle": "C5-C6-C8", "value_degrees": 111.9}
{"angle": "N7-C6-C8", "value_degrees": 114.1}
{"angle": "C6-C8-O9", "value_degrees": 111.9}
{"angle": "C5-C10-C11", "value_degrees": 126.7}
{"angle": "C5-C10-C2", "value_degrees": 103.1}